Computed conformers (gas phase, atoms numbered as in the SMILES, hydrogens last, from a machine-learned potential, ±0.4 kJ/mol)

**COC(=O)[C@H]1CSCCN(C(C)C)C1**

| conformer | shape | relative energy (kJ/mol) |
| --- | --- | --- |
| 1 | C1-O2-C3-O4 1°; O2-C3-C5-C6 69°; C9-N10-C11-C12 -160° | 0.00 |
| 2 | C1-O2-C3-O4 0°; O2-C3-C5-C6 162°; C9-N10-C11-C12 62° | 1.11 |
| 3 | C1-O2-C3-O4 -1°; O2-C3-C5-C6 156°; C9-N10-C11-C12 74° | 1.57 |
| 4 | C1-O2-C3-O4 1°; O2-C3-C5-C6 67°; C9-N10-C11-C12 61° | 1.86 |
| 5 | C1-O2-C3-O4 -1°; O2-C3-C5-C6 163°; C9-N10-C11-C12 -159° | 2.00 |

**COC(=O)[C@H]1CSCO[C@H](C(=O)OC)C1**

| conformer | shape | relative energy (kJ/mol) |
| --- | --- | --- |
| 1 | C1-O2-C3-O4 0°; O2-C3-C5-C6 72°; O9-C10-C11-O12 -165°; C10-C11-O13-C14 179° | 0.00 |
| 2 | C1-O2-C3-O4 0°; O2-C3-C5-C6 108°; O9-C10-C11-O12 -126°; C10-C11-O13-C14 180° | 0.69 |
| 3 | C1-O2-C3-O4 0°; O2-C3-C5-C6 176°; O9-C10-C11-O12 -10°; C10-C11-O13-C14 180° | 0.95 |
| 4 | C1-O2-C3-O4 0°; O2-C3-C5-C6 61°; O9-C10-C11-O12 -21°; C10-C11-O13-C14 179° | 1.56 |
| 5 | C1-O2-C3-O4 1°; O2-C3-C5-C6 59°; O9-C10-C11-O12 -9°; C10-C11-O13-C14 -179° | 2.16 |

**COC(=O)[C@H]1CSCO[C@@H](C(=O)OC)C1**

| conformer | shape | relative energy (kJ/mol) |
| --- | --- | --- |
| 1 | C1-O2-C3-O4 1°; O2-C3-C5-C6 73°; O9-C10-C11-O12 28°; C10-C11-O13-C14 -177° | 0.00 |
| 2 | C1-O2-C3-O4 -1°; O2-C3-C5-C6 165°; O9-C10-C11-O12 26°; C10-C11-O13-C14 -177° | 0.88 |
| 3 | C1-O2-C3-O4 1°; O2-C3-C5-C6 -55°; O9-C10-C11-O12 122°; C10-C11-O13-C14 179° | 3.14 |
| 4 | C1-O2-C3-O4 0°; O2-C3-C5-C6 -60°; O9-C10-C11-O12 24°; C10-C11-O13-C14 -178° | 4.15 |
| 5 | C1-O2-C3-O4 -1°; O2-C3-C5-C6 152°; O9-C10-C11-O12 27°; C10-C11-O13-C14 -176° | 5.79 |